**Conformers, computed (gas phase, atoms numbered as in the SMILES, hydrogens last, machine-learned potential, ±0.4 kJ/mol)**

O[C@H](C1CCSCC1)[C@H]1CN[C@H]2SCC[C@H]12:

conformer	shape	ΔE (kJ/mol)
1	H17-O1-C2-C3 138°; O1-C2-C3-C4 -179°; O1-C2-C9-C10 -54°; C2 on C3 equatorial	0.00
2	H17-O1-C2-C3 -59°; O1-C2-C3-C4 67°; O1-C2-C9-C10 -175°; C2 on C3 equatorial	0.32
3	H17-O1-C2-C3 -61°; O1-C2-C3-C4 -175°; O1-C2-C9-C10 -154°; C2 on C3 equatorial	5.49
4	H17-O1-C2-C3 70°; O1-C2-C3-C4 -74°; O1-C2-C9-C10 -167°; C2 on C3 equatorial	8.90
5	H17-O1-C2-C3 -174°; O1-C2-C3-C4 -67°; O1-C2-C9-C10 -90°; C2 on C3 equatorial	12.70

O[C@H](C1CCSCC1)[C@H]1CN[C@@H]2SCC[C@H]12:

conformer	shape	ΔE (kJ/mol)
1	H17-O1-C2-C3 153°; O1-C2-C3-C4 53°; O1-C2-C9-C10 -62°; C2 on C3 axial; hydrogen bond O1-H···N11 2.02 Å	0.00
2	H17-O1-C2-C3 153°; O1-C2-C3-C4 54°; O1-C2-C9-C10 -62°; hydrogen bond O1-H···N11 2.00 Å	11.36
3	H17-O1-C2-C3 167°; O1-C2-C3-C4 170°; O1-C2-C9-C10 -67°; C2 on C3 axial; hydrogen bond O1-H···N11 2.00 Å	22.95
4	H17-O1-C2-C3 60°; O1-C2-C3-C4 44°; O1-C2-C9-C10 78°; C2 on C3 axial	27.04
5	H17-O1-C2-C3 59°; O1-C2-C3-C4 -45°; O1-C2-C9-C10 71°; C2 on C3 equatorial	28.84

O[C@H](C1CCSCC1)[C@H]1CN[C@@H]2SCC[C@@H]12:

conformer	shape	ΔE (kJ/mol)
1	H17-O1-C2-C3 -59°; O1-C2-C3-C4 -60°; O1-C2-C9-C10 -179°; C2 on C3 equatorial	0.00
2	H17-O1-C2-C3 -73°; O1-C2-C3-C4 62°; O1-C2-C9-C10 -63°; C2 on C3 equatorial	2.63
3	H17-O1-C2-C3 55°; O1-C2-C3-C4 60°; O1-C2-C9-C10 -57°; C2 on C3 equatorial	7.85
4	H17-O1-C2-C3 -67°; O1-C2-C3-C4 60°; O1-C2-C9-C10 -84°; C2 on C3 equatorial	8.82

O=S(=O)(c1ccccc1)[C@H]1CSc2cnccc21:

conformer	shape	ΔE (kJ/mol)
1	O1-S2-C4-C5 31°; O1-S2-C10-C11 -180°	0.00
2	O1-S2-C4-C5 15°; O1-S2-C10-C11 -56°	11.49
3	O1-S2-C4-C5 -148°; O1-S2-C10-C11 65°	11.54
4	O1-S2-C4-C5 13°; O1-S2-C10-C11 -53°	14.98
5	O1-S2-C4-C5 176°; O1-S2-C10-C11 -74°	17.74

C(#C[C@@H]1C[C@@H]2CCCC[C@@H]2C1)c1ccsn1:

conformer	shape	ΔE (kJ/mol)
1	C4 on C5 axial; C11 on C10 equatorial	0.00
2	differs in other angles	11.76
3	differs in other angles	14.30

C[C@H](N)[S@@](C)=O:

conformer	shape	ΔE (kJ/mol)
1	C1-C2-N3-H11 -170°; C1-C2-S4-C5 58°	0.00
2	C1-C2-N3-H11 -62°; C1-C2-S4-C5 -57°	4.20
3	C1-C2-N3-H11 -176°; C1-C2-S4-C5 62°	5.69
4	C1-C2-N3-H11 178°; C1-C2-S4-C5 -167°	6.63
5	C1-C2-N3-H11 140°; C1-C2-S4-C5 -176°	8.83